Distorted molecules, calculated positions (Å) and forces (eV/Å, ±0.009). Atoms in the order of the SMILES, hydrogens last

N#CCC/C=C\CO

Energy above the relaxed shape: 6.40 eV

| atom | x (Å) | y (Å) | z (Å) | Fx (eV/Å) | Fy (eV/Å) | Fz (eV/Å) |
| --- | --- | --- | --- | --- | --- | --- |
| N1 | -1.71 | 1.91 | -0.25 | 5.85 | -1.13 | 2.93 |
| C2 | -0.62 | 1.74 | 0.30 | -6.55 | 1.66 | -3.14 |
| C3 | 0.70 | 1.70 | 0.88 | -0.63 | -3.87 | -8.93 |
| C4 | 1.35 | 0.30 | 0.39 | 4.31 | 6.56 | -3.09 |
| C5 | 0.55 | -0.70 | 0.77 | -4.24 | -9.33 | 5.81 |
| C6 | -0.40 | -1.53 | 0.14 | 5.10 | 5.06 | -0.76 |
| C7 | -0.61 | -1.17 | -1.30 | -15.58 | -22.34 | 7.51 |
| O8 | -2.06 | -0.92 | -1.32 | 2.16 | -8.74 | -3.72 |
| H9 | 1.20 | 2.50 | 0.55 | 2.12 | 2.86 | -1.28 |
| H10 | 0.64 | 1.70 | 1.79 | -0.62 | -0.04 | 10.27 |
| H11 | 1.36 | 0.41 | -0.75 | 0.42 | -0.10 | 1.44 |
| H12 | 2.46 | 0.35 | 0.76 | -2.16 | -0.58 | -0.65 |
| H13 | 0.74 | -1.13 | 1.95 | -0.46 | 1.53 | -3.04 |
| H14 | -0.76 | -2.36 | 0.64 | -1.14 | -1.43 | 0.67 |
| H15 | -0.65 | -2.26 | -1.89 | 0.99 | 3.22 | 0.82 |
| H16 | -0.19 | -0.53 | -1.56 | 12.02 | 17.50 | -7.85 |
| H17 | -2.21 | -0.13 | -1.07 | -1.57 | 9.18 | 3.02 |

CP(C)CC(=O)/C=C/c1cccs1

Energy above the relaxed shape: 1.20 eV

| atom | x (Å) | y (Å) | z (Å) | Fx (eV/Å) | Fy (eV/Å) | Fz (eV/Å) |
| --- | --- | --- | --- | --- | --- | --- |
| C1 | 0.08 | -0.02 | 2.71 | 0.36 | -1.28 | -0.09 |
| P2 | 1.57 | 1.00 | 2.88 | -3.10 | 4.37 | -0.03 |
| C3 | 0.27 | 2.77 | 2.75 | 1.42 | -1.06 | 0.98 |
| C4 | 2.12 | 1.30 | 1.16 | 0.70 | -0.91 | -0.33 |
| C5 | 1.12 | 1.31 | 0.04 | -0.30 | 0.00 | 0.20 |
| O6 | 0.64 | 2.36 | -0.37 | 0.15 | -0.10 | -0.01 |
| C7 | 0.70 | 0.00 | -0.50 | 0.04 | 0.04 | -0.02 |
| C8 | -0.21 | -0.08 | -1.48 | -0.02 | -0.01 | -0.02 |
| C9 | -0.71 | -1.28 | -2.09 | -0.01 | 0.00 | -0.01 |
| C10 | -1.65 | -1.35 | -3.10 | 0.01 | 0.02 | 0.01 |
| C11 | -1.95 | -2.68 | -3.49 | -0.01 | 0.03 | -0.02 |
| C12 | -1.24 | -3.60 | -2.77 | 0.02 | -0.05 | 0.01 |
| S13 | -0.21 | -2.87 | -1.63 | 0.00 | 0.00 | 0.01 |
| H14 | 0.56 | -0.99 | 2.58 | -0.63 | -0.63 | -0.06 |
| H15 | -0.62 | 0.15 | 1.89 | 0.29 | 0.28 | -0.01 |
| H16 | -0.47 | -0.05 | 3.65 | 0.21 | 0.10 | 0.02 |
| H17 | -0.36 | 2.76 | 1.86 | 0.31 | -0.49 | -0.05 |
| H18 | 0.88 | 3.67 | 2.73 | 0.13 | -0.11 | -0.02 |
| H19 | -0.35 | 2.80 | 3.64 | 0.09 | -0.17 | 0.03 |
| H20 | 2.78 | 0.43 | 1.10 | 0.39 | 0.00 | -0.86 |
| H21 | 2.72 | 2.21 | 1.11 | -0.06 | -0.04 | 0.26 |
| H22 | 1.15 | -0.89 | -0.08 | 0.00 | -0.01 | 0.00 |
| H23 | -0.62 | 0.86 | -1.86 | 0.01 | -0.01 | 0.01 |
| H24 | -2.09 | -0.47 | -3.54 | 0.00 | -0.01 | 0.00 |
| H25 | -2.65 | -2.94 | -4.27 | 0.00 | -0.01 | 0.00 |
| H26 | -1.27 | -4.68 | -2.86 | 0.00 | 0.01 | 0.00 |

CC(=O)N[C@@H](CC(C)(C)C)C(=O)O

Energy above the relaxed shape: 6.78 eV

| atom | x (Å) | y (Å) | z (Å) | Fx (eV/Å) | Fy (eV/Å) | Fz (eV/Å) |
| --- | --- | --- | --- | --- | --- | --- |
| C1 | -2.43 | 2.33 | -1.76 | 1.50 | -1.04 | 1.29 |
| C2 | -1.21 | 1.76 | -0.93 | -4.46 | 7.52 | -0.36 |
| O3 | -0.89 | 2.48 | -0.02 | 0.46 | 0.33 | 2.71 |
| N4 | -0.46 | 0.89 | -1.41 | 1.78 | -4.11 | -1.84 |
| C5 | 0.75 | 0.55 | -0.75 | -1.75 | -8.08 | -6.57 |
| C6 | 0.67 | -0.99 | -0.09 | 3.43 | -0.02 | -1.60 |
| C7 | 0.17 | -1.18 | 1.28 | -5.12 | 10.19 | -1.55 |
| C8 | 0.72 | -0.04 | 2.17 | -1.44 | 3.98 | -1.71 |
| C9 | -1.49 | -0.82 | 1.21 | 5.84 | 3.15 | -1.98 |
| C10 | 0.41 | -2.37 | 1.84 | -0.03 | -9.33 | 0.48 |
| C11 | 1.65 | 0.38 | -2.09 | 6.45 | 1.34 | 18.18 |
| O12 | 1.43 | 0.09 | -3.09 | -4.06 | -3.16 | -15.12 |
| O13 | 3.08 | 0.17 | -1.53 | -1.60 | 1.08 | -2.18 |
| H14 | -2.52 | 1.74 | -2.65 | -0.80 | -0.27 | -0.66 |
| H15 | -3.22 | 2.18 | -1.01 | -0.28 | 0.53 | -0.91 |
| H16 | -2.20 | 3.39 | -2.04 | -0.35 | -1.04 | 0.60 |
| H17 | -0.70 | 0.54 | -2.33 | 0.51 | -0.42 | 0.36 |
| H18 | 1.21 | 1.19 | -0.21 | 2.38 | 4.79 | 4.04 |
| H19 | 0.17 | -1.71 | -0.79 | 0.40 | 0.92 | 0.36 |
| H20 | 1.77 | -1.37 | 0.04 | -1.55 | 0.84 | -1.00 |
| H21 | 0.49 | -0.08 | 3.21 | -0.53 | -0.07 | 0.50 |
| H22 | 0.60 | 1.24 | 1.74 | -0.80 | -3.88 | 1.29 |
| H23 | 1.72 | 0.01 | 2.06 | 3.49 | -0.58 | 0.08 |
| H24 | -1.64 | 0.23 | 0.89 | 0.20 | -0.61 | 0.54 |
| H25 | -1.88 | -1.43 | 0.54 | -2.12 | -3.06 | -3.00 |
| H26 | -1.76 | -0.99 | 2.13 | -2.21 | -0.75 | 5.09 |
| H27 | -0.13 | -3.17 | 1.11 | 1.49 | 1.19 | 1.46 |
| H28 | 1.47 | -2.67 | 1.93 | -0.54 | 0.24 | -0.11 |
| H29 | -0.10 | -2.60 | 2.76 | 0.03 | 0.42 | 0.48 |
| H30 | 3.59 | 0.14 | -2.38 | -0.32 | -0.12 | 1.12 |